## Calculated vibrations (isolated molecules, harmonic)

### NC(=O)[C@H]1[C@H](Sc2cscn2)CC[C@@]23NCN[C@@H]2NC[C@H]13, C13H19N5OS2

Frequencies (harmonic, cm-1): 25, 45, 60, 80, 82, 98, 122, 135, 178, 190, 212, 232, 238, 281, 285, 323, 336, 372, 410, 413, 439, 467, 501, 509, 524, 551, 586, 618, 629, 645, 650, 675, 684, 706, 760, 762, 766, 780, 813, 818, 834, 838, 850, 893, 902, 921, 926, 931, 947, 990, 993, 1016, 1023, 1040, 1066, 1087, 1102, 1115, 1118, 1123, 1141, 1151, 1160, 1175, 1190, 1206, 1215, 1234, 1251, 1258, 1272, 1281, 1294, 1311, 1313, 1330, 1337, 1342, 1355, 1370, 1373, 1384, 1409, 1438, 1440, 1442, 1456, 1463, 1489, 1490, 1503, 1505, 1540, 1650, 1758, 2972, 3014, 3022, 3028, 3041, 3058, 3066, 3074, 3079, 3086, 3099, 3132, 3232, 3265, 3510, 3517, 3534, 3546, 3672
Zero-point energy: 207.6 kcal/mol
Entropy at 298.15 K (vibrations below 60 cm^-1 counted as 60): 578.6 J/(mol K)
Rotational constants (GHz): 0.402, 0.206, 0.170

### C=CCCCNC(C)=O, C7H13NO

Frequencies (harmonic, cm-1): 28, 46, 56, 87, 100, 158, 235, 295, 347, 411, 423, 434, 505, 625, 637, 668, 763, 862, 892, 933, 938, 962, 1007, 1026, 1052, 1060, 1076, 1144, 1152, 1244, 1248, 1289, 1318, 1332, 1354, 1391, 1405, 1414, 1457, 1478, 1480, 1486, 1495, 1497, 1556, 1692, 1743, 3035, 3039, 3057, 3068, 3080, 3101, 3123, 3132, 3139, 3139, 3150, 3231, 3663
Zero-point energy: 121.2 kcal/mol
Entropy at 298.15 K (vibrations below 60 cm^-1 counted as 60): 434.0 J/(mol K)
Rotational constants (GHz): 2.752, 0.899, 0.770

### Cc1cc(C=O)nc(C=O)c1, C8H7NO2

Frequencies (harmonic, cm-1): 11, 77, 130, 160, 174, 194, 203, 279, 364, 396, 506, 522, 533, 534, 710, 712, 738, 897, 949, 955, 997, 1011, 1019, 1026, 1035, 1068, 1162, 1224, 1299, 1334, 1386, 1390, 1423, 1455, 1481, 1498, 1499, 1604, 1652, 1762, 1767, 2984, 2986, 3048, 3119, 3143, 3199, 3199
Zero-point energy: 84.1 kcal/mol
Entropy at 298.15 K (vibrations below 60 cm^-1 counted as 60): 418.5 J/(mol K)
Rotational constants (GHz): 1.629, 0.824, 0.549

### N#CN1CCO[C@H](C=O)C1, C6H8N2O2

Frequencies (harmonic, cm-1): 65, 95, 126, 161, 215, 259, 340, 376, 408, 469, 526, 574, 586, 631, 793, 864, 900, 918, 999, 1057, 1082, 1125, 1134, 1175, 1194, 1204, 1252, 1296, 1317, 1351, 1360, 1390, 1406, 1413, 1432, 1490, 1498, 1503, 1788, 2279, 2970, 2977, 3015, 3020, 3024, 3121, 3131, 3141
Zero-point energy: 89.3 kcal/mol
Entropy at 298.15 K (vibrations below 60 cm^-1 counted as 60): 396.8 J/(mol K)
Rotational constants (GHz): 2.218, 0.967, 0.696